## Computed deprotonation enthalpies (isolated molecules, 298.15 K, ±0.5 kcal/mol)

### C#CCS(=O)(=O)NCS

| ion formed | atom | deprotonation enthalpy (kcal/mol) |
| --- | --- | --- |
| C#CCS(=O)(=O)NC[S-] | S | 333.5 |
| C#CCS(=O)(=O)[N-]CS | N | 335.9 |
| C#C[CH-]S(=O)(=O)NCS | C | 346.3 |
| [C-]#CCS(=O)(=O)NCS | C | 354.0 |

### C#CCS(=O)(=O)NCS(C)(=O)=O

| ion formed | atom | deprotonation enthalpy (kcal/mol) |
| --- | --- | --- |
| C#CCS(=O)(=O)[N-]CS(C)(=O)=O | N | 326.7 |
| C#C[CH-]S(=O)(=O)NCS(C)(=O)=O | C | 338.8 |
| C#CCS(=O)(=O)N[CH-]S(C)(=O)=O | C | 351.1 |
| C#CCS(=O)(=O)NCS([CH2-])(=O)=O | C | 351.2 |
| [C-]#CCS(=O)(=O)NCS(C)(=O)=O | C | 354.3 |